# Bond strengths, calculated (isolated molecules, 298.15 K, some bonds left out, ±2 kJ/mol)

## COOCc1ccc(F)cc1

bond: radicals formed | bond dissociation enthalpy (kJ/mol)
O-O: methoxy radical (C[O]) + [O]Cc1ccc(F)cc1 | 164
C-O: CO[O] + [CH2]c1ccc(F)cc1 | 237
C-O: methyl radical ([CH3]) + [O]OCc1ccc(F)cc1 | 284
C-H: COOCc1[c]cc(F)cc1 + hydrogen atom ([H]) | 475
C-H: COOCc1c[c]c(F)cc1 + hydrogen atom ([H]) | 482
C-F: COOCc1cc[c]cc1 + fluorine atom ([F]) | 530

## COOCc1ccco1

O-O: methoxy radical (C[O]) + [O]Cc1ccco1 | 167
C-O: CO[O] + [CH2]c1ccco1 | 221
C-O: methyl radical ([CH3]) + [O]OCc1ccco1 | 285
C-H: COOCc1cc[c]o1 + hydrogen atom ([H]) | 501
C-H: COOCc1c[c]co1 + hydrogen atom ([H]) | 502
C-H: COOCc1[c]cco1 + hydrogen atom ([H]) | 503